**Torsional energies of COCc1cc[nH]c(=O)c1, calculated (isolated molecules, the rest relaxed at each angle, atoms numbered as in the SMILES, hydrogens last, machine-learned potential, ±0.004 eV)**

C1-O2-C3-C4 angle (degrees),energy (eV)
0,0.267
30,0.148
60,0.006
90,0.037
120,0.118
150,0.067
180,0.023
210,0.067
240,0.118
270,0.037
300,0.006
330,0.148